Enthalpies of homolysis, calculated (gas phase, 298.15 K, ±0.4 kcal/mol)

CSCC=CCCO

| bond | radicals formed | enthalpy of homolysis (kcal/mol) |
| --- | --- | --- |
| C-S | C[S] + [CH2]C=CCCO | 58.9 |
| C-C | [CH2]C=CCSC + [CH2]O | 71.9 |
| C-S | [CH3] + OCCC=CC[S] | 73.9 |
| C-H | CS[CH]C=CCCO + [H] | 81.4 |
| C-H | CSCC=C[CH]CO + [H] | 87.5 |
| C-H | [CH2]SCC=CCCO + [H] | 92.4 |
| C-C | [CH2]SC + [CH]=CCCO | 93.7 |
| C-O | [CH2]CC=CCSC + [OH] | 94.5 |
| C-H | CSCC=CC[CH]O + [H] | 94.6 |
| C-C | [CH]=CCSC + [CH2]CO | 101.7 |
| O-H | CSCC=CCC[O] + [H] | 105.0 |
| C-H | CSCC=[C]CCO + [H] | 107.5 |
| C-H | CSC[C]=CCCO + [H] | 108.5 |

CSCC=CCN

| bond | radicals formed | enthalpy of homolysis (kcal/mol) |
| --- | --- | --- |
| C-S | C[S] + [CH2]C=CCN | 59.5 |
| C-N | [CH2]C=CCSC + [NH2] | 70.7 |
| C-S | [CH3] + NCC=CC[S] | 74.8 |
| C-H | CSCC=C[CH]N + [H] | 77.2 |
| C-H | CS[CH]C=CCN + [H] | 82.8 |
| C-H | [CH2]SCC=CCN + [H] | 93.8 |
| C-C | [CH]=CCSC + [CH2]N | 94.0 |
| C-C | [CH2]SC + [CH]=CCN | 94.5 |
| N-H | CSCC=CC[NH] + [H] | 100.5 |
| C-H | CSCC=[C]CN + [H] | 109.1 |
| C-H | CSC[C]=CCN + [H] | 109.8 |

CSCC=CCO

| bond | radicals formed | enthalpy of homolysis (kcal/mol) |
| --- | --- | --- |
| C-S | C[S] + [CH2]C=CCO | 59.3 |
| C-S | [CH3] + OCC=CC[S] | 74.7 |
| C-O | [CH2]C=CCSC + [OH] | 79.0 |
| C-H | CSCC=C[CH]O + [H] | 79.4 |
| C-H | CS[CH]C=CCO + [H] | 82.3 |
| C-H | [CH2]SCC=CCO + [H] | 93.9 |
| C-C | [CH2]SC + [CH]=CCO | 94.5 |
| C-C | [CH]=CCSC + [CH2]O | 98.0 |
| O-H | CSCC=CC[O] + [H] | 105.5 |
| C-H | CSC[C]=CCO + [H] | 108.6 |
| C-H | CSCC=[C]CO + [H] | 110.0 |